Geometry, computed (isolated molecules, Å, at the energy minimum):

C=C(C)[C@@H]1N[C@@H]1[C@@H]1CO1, C7H11NO:

20
C7H11NO
C -1.881 -0.695 -1.177
C -1.065 0.329 -0.926
C -1.536 1.648 -0.392
C 0.403 0.239 -1.153
N 0.994 -1.084 -1.353
C 1.333 -0.329 -0.138
C 0.834 -0.894 1.138
C 1.225 -0.299 2.414
O 1.822 -1.518 1.964
H -2.944 -0.612 -1.001
H -1.489 -1.628 -1.555
H -1.056 1.869 0.564
H -2.614 1.653 -0.249
H -1.275 2.460 -1.074
H 0.815 1.059 -1.734
H 1.754 -1.034 -2.019
H 2.322 0.109 -0.071
H -0.103 -1.432 1.074
H 1.888 0.557 2.415
H 0.573 -0.397 3.272

Rotational constants (GHz): 2.687, 1.098, 0.957

C=C(C)[C@@H]1N[C@@H]1[C@H]1CO1, C7H11NO:

20
C7H11NO
C -1.251 0.032 -1.990
C -0.113 -0.419 -1.461
C 1.240 -0.155 -2.049
C -0.096 -1.219 -0.208
N -1.286 -1.204 0.645
C -0.048 -0.581 1.136
C -0.091 0.893 1.285
C 0.164 1.523 2.577
O 1.172 1.508 1.561
H -2.197 -0.174 -1.512
H -1.245 0.618 -2.899
H 1.163 0.390 -2.986
H 1.771 -1.090 -2.234
H 1.848 0.426 -1.353
H 0.446 -2.156 -0.281
H -1.417 -2.108 1.081
H 0.520 -1.097 1.902
H -0.702 1.416 0.560
H -0.255 2.498 2.789
H 0.376 0.898 3.436

Rotational constants (GHz): 2.610, 1.162, 0.985

C=C(C)[C@@H]1N[C@H]1C=O, C6H9NO:

17
C6H9NO
C -0.298 -1.583 -1.515
C 0.003 -0.346 -1.119
C -0.168 0.868 -1.982
C 0.530 -0.079 0.243
N 0.517 -1.151 1.217
C -0.406 -0.033 1.423
C -0.067 0.941 2.484
O 1.036 1.007 2.981
H -0.149 -2.421 -0.851
H -0.695 -1.766 -2.504
H -0.550 0.601 -2.964
H 0.784 1.386 -2.111
H -0.858 1.578 -1.522
H 1.350 0.630 0.307
H 1.292 -1.012 1.861
H -1.451 -0.246 1.250
H -0.871 1.625 2.800

Rotational constants (GHz): 4.575, 1.227, 1.070

C=C(C)[C@@H]1N[C@@H]1CC, C7H13N:

21
C7H13N
C -2.240 -0.289 0.541
C -1.505 0.628 -0.087
C -1.613 2.098 0.190
C -0.499 0.265 -1.119
N -0.108 -1.142 -1.248
C 0.886 -0.163 -0.777
C 1.367 -0.342 0.633
C 2.372 -1.481 0.733
H -2.118 -1.338 0.313
H -2.963 -0.001 1.292
H -0.661 2.490 0.554
H -2.379 2.304 0.933
H -1.857 2.649 -0.720
H -0.587 0.835 -2.039
H 0.048 -1.367 -2.222
H 1.653 0.124 -1.490
H 1.819 0.592 0.975
H 0.508 -0.542 1.273
H 3.243 -1.292 0.105
H 1.914 -2.413 0.404
H 2.719 -1.614 1.756

Rotational constants (GHz): 3.400, 1.251, 1.195

C=C(C)[C@@H]1N[C@H]1CC, C7H13N:

21
C7H13N
C -2.720 -0.594 -0.366
C -1.449 -0.966 -0.207
C -0.840 -2.141 -0.912
C -0.517 -0.216 0.672
N -0.981 1.053 1.251
C 0.093 1.071 0.250
C 1.501 1.414 0.644
C 2.510 0.927 -0.388
H -3.376 -1.137 -1.032
H -3.108 0.263 0.164
H -1.569 -2.644 -1.542
H -0.448 -2.864 -0.193
H -0.001 -1.824 -1.534
H 0.119 -0.835 1.298
H -0.576 1.163 2.175
H -0.238 1.467 -0.704
H 1.714 0.962 1.617
H 1.591 2.495 0.770
H 3.526 1.198 -0.108
H 2.464 -0.157 -0.492
H 2.305 1.365 -1.365

Rotational constants (GHz): 3.353, 1.284, 1.016

C=C(C)[C@@H]1N[C@H]1CC#N, C7H10N2:

19
C7H10N2
C 1.403 -1.157 -1.730
C 0.270 -0.894 -1.077
C -0.754 -1.944 -0.764
C -0.080 0.465 -0.590
N 0.901 1.550 -0.496
C 0.415 0.915 0.732
C -0.432 1.795 1.616
C -1.357 0.995 2.419
N -2.075 0.327 3.032
H 1.638 -2.163 -2.047
H 2.116 -0.384 -1.982
H -1.707 -1.702 -1.237
H -0.435 -2.923 -1.115
H -0.937 -1.996 0.310
H -1.068 0.810 -0.879
H 1.826 1.196 -0.713
H 1.085 0.235 1.244
H 0.192 2.390 2.282
H -1.001 2.485 0.994

Rotational constants (GHz): 2.693, 1.049, 0.800